Calculated forces (±0.009 eV/Å), one bond to hydrogen stretched or pressed. Atoms in the order of the SMILES, hydrogens last

| molecule | bond | relaxed length (Å) | length (Å) | force on H, away from its neighbour (eV/Å) | energy above the relaxed shape (eV) |
| --- | --- | --- | --- | --- | --- |
| C#CCC1=C[C@H](C(F)F)C1 | C3–H12 | 1.093 | 1.005 | 3.622 | 0.145 |
| C/C=C(\O)CC | C6–H15 | 1.089 | 0.959 | 6.384 | 0.365 |
| CO/C(CC(C)C)=N/CBr | C6–H17 | 1.090 | 0.960 | 6.357 | 0.364 |
| CC/C=C\N[N+](=O)[O-] | C1–H9 | 1.088 | 1.306 | -3.955 | 0.527 |
| CC(=O)O[C@H](CC#N)CCCl | C9–H19 | 1.092 | 1.309 | -3.921 | 0.524 |
| CC(C)(C)C=C=C[C@H]1CO1 | C1–H12 | 1.091 | 1.199 | -2.639 | 0.160 |
| OCC/C=C(\O)CC(F)(F)F | C3–H16 | 1.090 | 1.416 | -4.450 | 0.984 |
| Cc1ccc([C@](N)(C#N)C[SiH3])cc1 | C4–H18 | 1.080 | 1.188 | -2.809 | 0.168 |